Computed conformers (isolated molecules, atoms numbered as in the SMILES, hydrogens last, machine-learned potential, ±0.1 kcal/mol)

NC(=O)CC(=O)C(=O)CC(F)(F)F:

conformer: shape | ΔE (kcal/mol)
- 1: H14-N1-C2-O3 -176°; N1-C2-C4-C5 -176°; C2-C4-C5-O6 -119°; C4-C5-C7-O8 34°; C5-C7-C9-C10 -170° | 0.00
- 2: H14-N1-C2-O3 -180°; N1-C2-C4-C5 -77°; C2-C4-C5-O6 -99°; C4-C5-C7-O8 2°; C5-C7-C9-C10 180°; hydrogen bond N1-H···O8 2.18 Å | 1.05
- 3: H14-N1-C2-O3 -172°; N1-C2-C4-C5 -168°; C2-C4-C5-O6 -118°; C4-C5-C7-O8 19°; C5-C7-C9-C10 -106° | 1.11

NC(=O)CC(=O)C(=O)CC(N)=O:

- 1: H13-N1-C2-O3 -172°; N1-C2-C4-C5 -159°; C2-C4-C5-O6 -124°; C4-C5-C7-O8 15°; C5-C7-C9-C10 79°; hydrogen bond N11-H···O3 1.94 Å | 0.00
- 2: H13-N1-C2-O3 -171°; N1-C2-C4-C5 -53°; C2-C4-C5-O6 -49°; C4-C5-C7-O8 28°; C5-C7-C9-C10 64°; hydrogen bond N1-H···O12 2.02 Å | 0.73
- 3: H13-N1-C2-O3 -168°; N1-C2-C4-C5 -27°; C2-C4-C5-O6 18°; C4-C5-C7-O8 37°; C5-C7-C9-C10 62°; hydrogen bond N1-H···O6 2.00 Å | 1.03
- 4: H13-N1-C2-O3 -176°; N1-C2-C4-C5 -174°; C2-C4-C5-O6 -123°; C4-C5-C7-O8 35°; C5-C7-C9-C10 -159°; hydrogen bond N11-H···O8 2.00 Å | 1.05

NC(=O)CC(=O)C(=O)CC1CCC1:

- 1: H14-N1-C2-O3 -166°; N1-C2-C4-C5 -152°; C2-C4-C5-O6 -125°; C4-C5-C7-O8 21°; C5-C7-C9-C10 77° | 0.00
- 2: H14-N1-C2-O3 -6°; N1-C2-C4-C5 -165°; C2-C4-C5-O6 -125°; C4-C5-C7-O8 31°; C5-C7-C9-C10 173° | 0.46
- 3: H14-N1-C2-O3 -6°; N1-C2-C4-C5 -164°; C2-C4-C5-O6 -125°; C4-C5-C7-O8 28°; C5-C7-C9-C10 -173° | 0.53
- 4: H14-N1-C2-O3 178°; N1-C2-C4-C5 -71°; C2-C4-C5-O6 -96°; C4-C5-C7-O8 -5°; C5-C7-C9-C10 -177°; hydrogen bond N1-H···O8 2.11 Å | 0.67
- 5: H14-N1-C2-O3 -7°; N1-C2-C4-C5 -29°; C2-C4-C5-O6 19°; C4-C5-C7-O8 -3°; C5-C7-C9-C10 -175°; hydrogen bond N1-H···O6 2.00 Å | 0.85

NC(=O)CC(=O)C(=O)COc1ccccc1:

- 1: H17-N1-C2-O3 -4°; N1-C2-C4-C5 -172°; C2-C4-C5-O6 -120°; C4-C5-C7-O8 30°; C5-C7-C9-O10 -177° | 0.00
- 2: H17-N1-C2-O3 176°; N1-C2-C4-C5 177°; C2-C4-C5-O6 120°; C4-C5-C7-O8 -38°; C5-C7-C9-O10 169° | 1.28
- 3: H17-N1-C2-O3 -172°; N1-C2-C4-C5 -170°; C2-C4-C5-O6 -123°; C4-C5-C7-O8 34°; C5-C7-C9-O10 -172° | 1.31
- 4: H17-N1-C2-O3 172°; N1-C2-C4-C5 -70°; C2-C4-C5-O6 -101°; C4-C5-C7-O8 10°; C5-C7-C9-O10 173°; hydrogen bond N1-H···O8 2.17 Å | 1.39
- 5: H17-N1-C2-O3 -171°; N1-C2-C4-C5 -169°; C2-C4-C5-O6 -119°; C4-C5-C7-O8 27°; C5-C7-C9-O10 -177° | 1.89

NC(=O)CC(=O)C(=O)Cc1ccc(Cl)cc1:

- 1: H17-N1-C2-O3 3°; N1-C2-C4-C5 176°; C2-C4-C5-O6 122°; C4-C5-C7-O8 -36°; C5-C7-C9-C10 -178° | 0.00
- 2: H17-N1-C2-O3 175°; N1-C2-C4-C5 180°; C2-C4-C5-O6 122°; C4-C5-C7-O8 -39°; C5-C7-C9-C10 -166° | 0.06
- 3: H17-N1-C2-O3 7°; N1-C2-C4-C5 157°; C2-C4-C5-O6 125°; C4-C5-C7-O8 -19°; C5-C7-C9-C10 -73° | 0.14
- 4: H17-N1-C2-O3 -8°; N1-C2-C4-C5 -28°; C2-C4-C5-O6 20°; C4-C5-C7-O8 -16°; C5-C7-C9-C10 -74°; hydrogen bond N1-H···O6 2.00 Å | 0.14
- 5: H17-N1-C2-O3 8°; N1-C2-C4-C5 154°; C2-C4-C5-O6 129°; C4-C5-C7-O8 -18°; C5-C7-C9-C10 -68° | 0.27

NCC(=O)C(=O)CC(=O)O:

- 1: H11-N1-C2-C3 60°; N1-C2-C3-O4 2°; C2-C3-C5-O6 -25°; C3-C5-C7-C8 -63°; C5-C7-C8-O9 -6° | 0.00
- 2: H11-N1-C2-C3 70°; N1-C2-C3-O4 132°; C2-C3-C5-O6 -31°; C3-C5-C7-C8 -61°; C5-C7-C8-O9 -5° | 0.68
- 3: H11-N1-C2-C3 35°; N1-C2-C3-O4 -12°; C2-C3-C5-O6 -25°; C3-C5-C7-C8 -64°; C5-C7-C8-O9 -6° | 0.73
- 4: H11-N1-C2-C3 61°; N1-C2-C3-O4 1°; C2-C3-C5-O6 13°; C3-C5-C7-C8 59°; C5-C7-C8-O9 -158° | 1.31